Calculated conformers (isolated molecules, atoms numbered as in the SMILES, hydrogens last, ±0.4 kJ/mol)

**CO[C@@H]1[C@@H]2[C@@H](N(C)C)CC[C@@]2(C)[C@H]1Oc1cncs1**

{"conformer": "1", "shape": "C1-O2-C3-C4 178°; C4-C5-N6-C7 178°; C11-C13-O14-C15 -75°; C13-O14-C15-C16 1°", "energy_above_the_lowest_kj_per_mol": 0.0}
{"conformer": "2", "shape": "C1-O2-C3-C4 -77°; C4-C5-N6-C7 178°; C11-C13-O14-C15 -76°; C13-O14-C15-C16 -1°", "energy_above_the_lowest_kj_per_mol": 0.9}
{"conformer": "3", "shape": "C1-O2-C3-C4 178°; C4-C5-N6-C7 -61°; C11-C13-O14-C15 -77°; C13-O14-C15-C16 -178°", "energy_above_the_lowest_kj_per_mol": 2.5}
{"conformer": "4", "shape": "C1-O2-C3-C4 177°; C4-C5-N6-C7 178°; C11-C13-O14-C15 176°; C13-O14-C15-C16 4°", "energy_above_the_lowest_kj_per_mol": 4.8}
{"conformer": "5", "shape": "C1-O2-C3-C4 -76°; C4-C5-N6-C7 179°; C11-C13-O14-C15 173°; C13-O14-C15-C16 -1°", "energy_above_the_lowest_kj_per_mol": 8.6}

**CO[C@@H]1[C@@H]2[C@H](N(C)C)CC[C@]2(C)[C@H]1Oc1cncs1**

{"conformer": "1", "shape": "C1-O2-C3-C4 -92°; C4-C5-N6-C7 66°; C11-C13-O14-C15 175°; C13-O14-C15-C16 -4°", "energy_above_the_lowest_kj_per_mol": 0.0}
{"conformer": "2", "shape": "C1-O2-C3-C4 -88°; C4-C5-N6-C7 -173°; C11-C13-O14-C15 -79°; C13-O14-C15-C16 162°", "energy_above_the_lowest_kj_per_mol": 5.3}
{"conformer": "3", "shape": "C1-O2-C3-C4 -92°; C4-C5-N6-C7 65°; C11-C13-O14-C15 174°; C13-O14-C15-C16 -172°", "energy_above_the_lowest_kj_per_mol": 7.0}
{"conformer": "4", "shape": "C1-O2-C3-C4 -92°; C4-C5-N6-C7 64°; C11-C13-O14-C15 168°; C13-O14-C15-C16 -151°", "energy_above_the_lowest_kj_per_mol": 7.4}
{"conformer": "5", "shape": "C1-O2-C3-C4 88°; C4-C5-N6-C7 56°; C11-C13-O14-C15 -178°; C13-O14-C15-C16 96°", "energy_above_the_lowest_kj_per_mol": 13.9}

**CO[C@@H]1[C@@H](Oc2conc2Br)[C@@H]1C(=O)O**

{"conformer": "1", "shape": "C1-O2-C3-C4 152°; C3-C4-O5-C6 153°; C4-O5-C6-C7 1°; C4-C12-C13-O14 -10°; C12-C13-O15-H23 -179°", "energy_above_the_lowest_kj_per_mol": 0.0}
{"conformer": "2", "shape": "C1-O2-C3-C4 151°; C3-C4-O5-C6 -78°; C4-O5-C6-C7 4°; C4-C12-C13-O14 -15°; C12-C13-O15-H23 -180°", "energy_above_the_lowest_kj_per_mol": 0.4}
{"conformer": "3", "shape": "C1-O2-C3-C4 -81°; C3-C4-O5-C6 142°; C4-O5-C6-C7 -10°; C4-C12-C13-O14 108°; C12-C13-O15-H23 -5°; hydrogen bond O15-H···O2 1.78 Å", "energy_above_the_lowest_kj_per_mol": 3.7}
{"conformer": "4", "shape": "C1-O2-C3-C4 -83°; C3-C4-O5-C6 151°; C4-O5-C6-C7 -1°; C4-C12-C13-O14 175°; C12-C13-O15-H23 -177°", "energy_above_the_lowest_kj_per_mol": 7.4}
{"conformer": "5", "shape": "C1-O2-C3-C4 -81°; C3-C4-O5-C6 -86°; C4-O5-C6-C7 -5°; C4-C12-C13-O14 -4°; C12-C13-O15-H23 179°", "energy_above_the_lowest_kj_per_mol": 8.6}

**CO[C@@H]1[C@@H](Oc2conc2Br)[C@H]1C(=O)O**

{"conformer": "1", "shape": "C1-O2-C3-C4 153°; C3-C4-O5-C6 145°; C4-O5-C6-C7 -1°; C4-C12-C13-O14 47°; C12-C13-O15-H23 180°", "energy_above_the_lowest_kj_per_mol": 0.0}
{"conformer": "2", "shape": "C1-O2-C3-C4 -87°; C3-C4-O5-C6 -44°; C4-O5-C6-C7 107°; C4-C12-C13-O14 49°; C12-C13-O15-H23 179°", "energy_above_the_lowest_kj_per_mol": 1.6}
{"conformer": "3", "shape": "C1-O2-C3-C4 -85°; C3-C4-O5-C6 143°; C4-O5-C6-C7 -1°; C4-C12-C13-O14 50°; C12-C13-O15-H23 179°", "energy_above_the_lowest_kj_per_mol": 1.6}
{"conformer": "4", "shape": "C1-O2-C3-C4 152°; C3-C4-O5-C6 -74°; C4-O5-C6-C7 2°; C4-C12-C13-O14 53°; C12-C13-O15-H23 180°", "energy_above_the_lowest_kj_per_mol": 1.7}
{"conformer": "5", "shape": "C1-O2-C3-C4 153°; C3-C4-O5-C6 144°; C4-O5-C6-C7 -113°; C4-C12-C13-O14 39°; C12-C13-O15-H23 -179°", "energy_above_the_lowest_kj_per_mol": 1.8}